**Computed bonds broken and formed (isolated molecules, 298.15 K, bond dissociation enthalpies in kcal/mol, machine-learned potential, ±0.5 kcal/mol)**

ClCC=NCCl + CCl → C + ClCN=CC(Cl)Cl; broken H-C in ClCC=NCCl 83.9, C-Cl in CCl 83.6; formed H-C in C 104.7, C-Cl in ClCN=CC(Cl)Cl 64.4; ΔH 167.5 - 169.1 = -1.6 kcal/mol